**Reaction energies (computed, gas phase, 298.15 K, from a machine-learned potential, ±0.03 eV)**

reaction: type | heat of reaction (eV) | Gibbs energy of reaction (eV)
C#CC(C)(O)C#N + ClCl → C#CC(O)(C#N)CCl + Cl: chlorination of a saturated carbon | -1.085 | -1.057
C#CC(C)(O)C#N + [H][H] → C=CC(C)(O)C#N: hydrogenation of the C#C bond to C=C | -2.000 | -1.605
C#CC(C)(O)C#N + C → C#CC(O)C#N + CC: exchange of groups with methane | 0.342 | 0.293
C#CC(C)(O)C#N + C → C#C + CC(C)(O)C#N: exchange of groups with methane | -0.020 | -0.011
C#CC(C)(O)C#N + O → C#CC(C)(O)C(N)=O: addition of water to the C≡N bond | -1.083 | -0.575
C#CC(C)(O)C#N → C#CC(=C)C#N + O: loss of water | 0.257 | -0.226
C#CCC(C)(O)C#N + [H][H] → C=CCC(C)(O)C#N: hydrogenation of the C#C bond to C=C | -1.801 | -1.413
C#CCC(C)(O)C#N → C#CCC(=C)C#N + O: loss of water | 0.479 | -0.019
C#CCC(C)(O)C#N → C#CC=C(C)C#N + O: loss of water | 0.255 | -0.255
C#CCC(C)(O)C#N + ClCl → C#CCC(O)(C#N)CCl + Cl: chlorination of a saturated carbon | -1.113 | -1.092
C#CCC(C)(O)C#N + O → C#CCC(C)(O)C(N)=O: addition of water to the C≡N bond | -1.006 | -0.489
C#CCC(C)(O)C#N + C → C#CCC(C)(C)O + C#N: exchange of groups with methane | 0.168 | 0.161
C#CCC(C)(O)C#N + ClCl → C#CC(Cl)C(C)(O)C#N + Cl: chlorination of a saturated carbon | -1.072 | -1.043
C#CCC(C)(O)C#N + C → C#C + CCC(C)(O)C#N: exchange of groups with methane | 0.285 | 0.281
C#CCC(O)(C#N)C1CO1 + O → C#CCC(O)(C(N)=O)C1CO1: addition of water to the C≡N bond | -1.029 | -0.507
C#CCC(O)(C#N)C1CO1 + [H][H] → C=CCC(O)(C#N)C1CO1: hydrogenation of the C#C bond to C=C | -1.774 | -1.391
C#CCC(O)(C#N)C1CO1 + C → C#C + CCC(O)(C#N)C1CO1: exchange of groups with methane | 0.215 | 0.220
C#CCC(O)(C#N)C1CO1 + ClCl → C#CCC(O)(C#N)C1(Cl)CO1 + Cl: chlorination of a saturated carbon | -1.228 | -1.197
C#CCC(O)(C#N)C1CO1 + ClCl → C#CC(Cl)C(O)(C#N)C1CO1 + Cl: chlorination of a saturated carbon | -1.033 | -1.002
C#CCC(O)(C#N)C1CO1 → C#CCC(C#N)=C1CO1 + O: loss of water | 0.680 | 0.156
C#CCC(O)(C#N)C1CO1 → C#CC=C(C#N)C1CO1 + O: loss of water | 0.277 | -0.235
C#CCC(O)(C#N)C1CO1 + C → C#CC + CC(O)(C#N)C1CO1: exchange of groups with methane | 0.015 | -0.037
C#CCC(O)(C#N)CC1CCC1 + ClCl → C#CC(Cl)C(O)(C#N)CC1CCC1 + Cl: chlorination of a saturated carbon | -1.077 | -1.041
C#CCC(O)(C#N)CC1CCC1 → C#CCC(C#N)=CC1CCC1 + O: loss of water | 0.308 | -0.209
C#CCC(O)(C#N)CC1CCC1 + [H][H] → C#CCC(O)(C#N)CCCCC: opening of the four-membered ring with hydrogen | -1.455 | -1.148
C#CCC(O)(C#N)CC1CCC1 + O → C#CCC(O)(CC1CCC1)C(N)=O: addition of water to the C≡N bond | -1.020 | -0.488
C#CCC(O)(C#N)CC1CCC1 + C → C#CCC(O)C#N + CCC1CCC1: exchange of groups with methane | 0.350 | 0.234
C#CCC(O)(C#N)CC1CCC1 + ClCl → C#CCC(O)(C#N)CC1(Cl)CCC1 + Cl: chlorination of a saturated carbon | -1.393 | -1.329
C#CCC(O)(C#N)CC1CCC1 → C#CC=C(C#N)CC1CCC1 + O: loss of water | 0.226 | -0.279
C#CCC(O)(C#N)CC1CCC1 + C → C#CCC(C)(O)C#N + CC1CCC1: exchange of groups with methane | 0.130 | 0.031
C#CCC(O)(C#N)COC(C)=O + ClCl → C#CCC(O)(C#N)COC(=O)CCl + Cl: chlorination of a saturated carbon | -0.911 | -0.904
C#CCC(O)(C#N)COC(C)=O + C → C#CCC(C)(O)C#N + COC(C)=O: exchange of groups with methane | 0.170 | 0.030
C#CCC(O)(C#N)COC(C)=O + C → C#C + CCC(O)(C#N)COC(C)=O: exchange of groups with methane | 0.270 | 0.273
C#CCC(O)(C#N)COC(C)=O → C#CCC(C#N)=COC(C)=O + O: loss of water | 0.390 | -0.152
C#CCC(O)(C#N)COC(C)=O + ClCl → C#CCC(O)(C#N)C(Cl)OC(C)=O + Cl: chlorination of a saturated carbon | -1.147 | -1.146
C#CCC(O)(C#N)COC(C)=O + [H][H] → C=CCC(O)(C#N)COC(C)=O: hydrogenation of the C#C bond to C=C | -1.770 | -1.398
C#CCC(O)(C#N)COC(C)=O + O → C#CCC(O)(C#N)CO + CC(=O)O: hydrolysis of the C(=O)-O bond | 0.106 | 0.017
C#CCC(O)(C#N)COC(C)=O → C#CC=C(C#N)COC(C)=O + O: loss of water | 0.356 | -0.176
C#CCC(O)C#N + ClCl → C#CC(Cl)C(O)C#N + Cl: chlorination of a saturated carbon | -1.037 | -1.015
C#CCC(O)C#N + O → C#CCC(O)C(N)=O: addition of water to the C≡N bond | -1.054 | -0.542
C#CCC(O)C#N → C#CCC(=O)C#N + [H][H]: loss of hydrogen from the alcohol | 0.958 | 0.557
C#CCC(O)C#N + C → C#CCC + N#CCO: exchange of groups with methane | 0.266 | 0.167
C#CCC(O)C#N + [H][H] → C=CCC(O)C#N: hydrogenation of the C#C bond to C=C | -1.806 | -1.418
C#CCC(O)C#N + C → C#CCCO + CC#N: exchange of groups with methane | -0.027 | -0.080
C#CCC(O)C#N → C#CC=CC#N + O: loss of water | 0.222 | -0.262
C#CCC(O)C#N + ClCl → C#CCC(O)(Cl)C#N + Cl: chlorination of a saturated carbon | -1.175 | -1.148
C#CCCC(O)(C#N)C1CC1 + C → C#CC + CCC(O)(C#N)C1CC1: exchange of groups with methane | 0.075 | -0.006
C#CCCC(O)(C#N)C1CC1 + ClCl → C#CC(Cl)CC(O)(C#N)C1CC1 + Cl: chlorination of a saturated carbon | -1.059 | -1.048
C#CCCC(O)(C#N)C1CC1 + ClCl → C#CCCC(O)(C#N)C1CC1Cl + Cl: chlorination of a saturated carbon | -1.158 | -1.171
C#CCCC(O)(C#N)C1CC1 → C#CCC=C(C#N)C1CC1 + O: loss of water | 0.399 | -0.144
C#CCCC(O)(C#N)C1CC1 + [H][H] → C#CCCC(O)(C#N)C(C)C: opening of the three-membered ring with hydrogen | -1.582 | -1.269
C#CCCC(O)(C#N)C1CC1 + O → C#CCCC(O)(C(N)=O)C1CC1: addition of water to the C≡N bond | -0.940 | -0.433
C#CCCC(O)(C#N)C1CC1 + [H][H] → C#CCCC(O)(C#N)CCC: opening of the three-membered ring with hydrogen | -1.490 | -1.187
C#CCCC(O)(C#N)C1CC1 + [H][H] → C=CCCC(O)(C#N)C1CC1: hydrogenation of the C#C bond to C=C | -1.736 | -1.388
C=C(C)C(O)(C#N)CCO → C=C(C)C(O)(C#N)CC=O + [H][H]: loss of hydrogen from the alcohol | 0.841 | 0.463
C=C(C)C(O)(C#N)CCO + C=CC=C → CC1(C(O)(C#N)CCO)CC=CCC1: Diels-Alder reaction with 1,3-butadiene | -1.701 | -1.015
C=C(C)C(O)(C#N)CCO + Cl → CC(C)(Cl)C(O)(C#N)CCO: addition of hydrogen chloride to the C=C bond | -0.772 | -0.273
C=C(C)C(O)(C#N)CCO + ClCl → C=C(C)C(O)(C#N)C(Cl)CO + Cl: chlorination of a saturated carbon | -1.218 | -1.169
C=C(C)C(O)(C#N)CCO + O → C=C(C)C(O)(CCO)C(N)=O: addition of water to the C≡N bond | -0.948 | -0.427
C=C(C)C(O)(C#N)CCO + ClCl → C=C(C)C(O)(C#N)CC(O)Cl + Cl: chlorination of a saturated carbon | -1.379 | -1.349
C=C(C)C(O)(C#N)CCO → C=C(C)C(C#N)=CCO + O: loss of water | 0.256 | -0.263
C=C(C)C(O)(C#N)CCO + Br → CC(C)(Br)C(O)(C#N)CCO: addition of hydrogen bromide to the C=C bond | -0.791 | -0.289
C=C(C)C(O)(C#N)CCc1ccccc1 + C → C=C(C)C(O)CCc1ccccc1 + CC#N: exchange of groups with methane | 0.021 | -0.065
C=C(C)C(O)(C#N)CCc1ccccc1 + BrBr → CC(Br)(CBr)C(O)(C#N)CCc1ccccc1: addition of bromine to the C=C bond | -1.133 | -0.591
C=C(C)C(O)(C#N)CCc1ccccc1 → C=C(C)C(C#N)=CCc1ccccc1 + O: loss of water | 0.121 | -0.383
C=C(C)C(O)(C#N)CCc1ccccc1 + ClCl → C=C(C)C(O)(C#N)CC(Cl)c1ccccc1 + Cl: chlorination of a saturated carbon | -1.234 | -1.207
C=C(C)C(O)(C#N)CCc1ccccc1 + ClCl → C=C(C)C(O)(C#N)CCc1cccc(Cl)c1 + Cl: chlorination of the aromatic ring | -1.282 | -1.263
C=C(C)C(O)(C#N)CCc1ccccc1 + O[N+](=O)[O-] → C=C(C)C(O)(C#N)CCc1ccccc1[N+](=O)[O-] + O: nitration of the aromatic ring with nitric acid | -1.230 | -1.158
C=C(C)C(O)(C#N)CCc1ccccc1 + Br → CC(C)(Br)C(O)(C#N)CCc1ccccc1: addition of hydrogen bromide to the C=C bond | -0.815 | -0.306
C=C(C)C(O)(C#N)CCc1ccccc1 + ClCl → C=C(C)C(O)(C#N)CCc1ccc(Cl)cc1 + Cl: chlorination of the aromatic ring | -1.257 | -1.247
C=C(C)C(O)(C#N)CP(C)C + O → C=C(C)C(O)(CP(C)C)C(N)=O: addition of water to the C≡N bond | -0.941 | -0.404
C=C(C)C(O)(C#N)CP(C)C + C=CC=C → CP(C)CC(O)(C#N)C1(C)CC=CCC1: Diels-Alder reaction with 1,3-butadiene | -1.721 | -1.036
C=C(C)C(O)(C#N)CP(C)C + ClCl → C=C(C)C(O)(C#N)CP(C)CCl + Cl: chlorination of a saturated carbon | -1.155 | -1.125
C=C(C)C(O)(C#N)CP(C)C + O → CC(CO)C(O)(C#N)CP(C)C: addition of water to the C=C bond | -0.363 | 0.141
C=C(C)C(O)(C#N)CP(C)C + Cl → CC(CCl)C(O)(C#N)CP(C)C: addition of hydrogen chloride to the C=C bond | -0.637 | -0.164
C=C(C)C(O)(C#N)CP(C)C → C=C(C)C(C#N)=CP(C)C + O: loss of water | 0.164 | -0.335
C=C(C)C(O)(C#N)CP(C)C + Cl → CP(C)CC(O)(C#N)C(C)(C)Cl: addition of hydrogen chloride to the C=C bond | -0.754 | -0.256
C=C(C)C(O)(C#N)CP(C)C + BrBr → CP(C)CC(O)(C#N)C(C)(Br)CBr: addition of bromine to the C=C bond | -1.131 | -0.597
C=C(C)C(O)(C#N)CS(C)(=O)=O + Cl → CC(CCl)C(O)(C#N)CS(C)(=O)=O: addition of hydrogen chloride to the C=C bond | -0.580 | -0.100
C=C(C)C(O)(C#N)CS(C)(=O)=O + Cl → CC(C)(Cl)C(O)(C#N)CS(C)(=O)=O: addition of hydrogen chloride to the C=C bond | -0.703 | -0.204
C=C(C)C(O)(C#N)CS(C)(=O)=O + C=CC=C → CC1(C(O)(C#N)CS(C)(=O)=O)CC=CCC1: Diels-Alder reaction with 1,3-butadiene | -1.732 | -1.051
C=C(C)C(O)(C#N)CS(C)(=O)=O → C=C(C)C(C#N)=CS(C)(=O)=O + O: loss of water | 0.490 | -0.032
C=C(C)C(O)(C#N)CS(C)(=O)=O + [H][H] → CC(C)C(O)(C#N)CS(C)(=O)=O: hydrogenation of the C=C bond | -1.348 | -0.963
C=C(C)C(O)(C#N)CS(C)(=O)=O + O → CC(C)(O)C(O)(C#N)CS(C)(=O)=O: addition of water to the C=C bond | -0.733 | -0.208
C=C(C)C(O)(C#N)CS(C)(=O)=O + O → CC(CO)C(O)(C#N)CS(C)(=O)=O: addition of water to the C=C bond | -0.366 | 0.142
C=C(C)C(O)(C#N)CS(C)(=O)=O + C → C=C(C)C(O)C#N + CCS(C)(=O)=O: exchange of groups with methane | 0.250 | 0.086
C=C(C)C(O)(C#N)C[SiH3] + Cl → CC(C)(Cl)C(O)(C#N)C[SiH3]: addition of hydrogen chloride to the C=C bond | -0.755 | -0.261
C=C(C)C(O)(C#N)C[SiH3] + Br → CC(C)(Br)C(O)(C#N)C[SiH3]: addition of hydrogen bromide to the C=C bond | -0.819 | -0.321
C=C(C)C(O)(C#N)C[SiH3] + [H][H] → CC(C)C(O)(C#N)C[SiH3]: hydrogenation of the C=C bond | -1.293 | -0.914
C=C(C)C(O)(C#N)C[SiH3] + Br → CC(CBr)C(O)(C#N)C[SiH3]: addition of hydrogen bromide to the C=C bond | -0.648 | -0.187
C=C(C)C(O)(C#N)C[SiH3] + O → CC(CO)C(O)(C#N)C[SiH3]: addition of water to the C=C bond | -0.453 | 0.048
C=C(C)C(O)(C#N)C[SiH3] + ClCl → C=C(CCl)C(O)(C#N)C[SiH3] + Cl: chlorination of a saturated carbon | -1.105 | -1.074
C=C(C)C(O)(C#N)C[SiH3] + ClCl → C=C(C)C(O)(C#N)C([SiH3])Cl + Cl: chlorination of a saturated carbon | -1.133 | -1.102
C=C(C)C(O)(C#N)C[SiH3] + C → C#N + C=C(C)C(C)(O)C[SiH3]: exchange of groups with methane | 0.230 | 0.228